Enthalpies of homolysis of CC(C)(C)CC=NCN, calculated (isolated molecules, 298.15 K, ±0.5 kcal/mol)

| bond | radicals formed | enthalpy of homolysis (kcal/mol) |
| --- | --- | --- |
| C-C | [CH3] (methyl radical) + C[C](C)CC=NCN | 87.2 |
| C-C | C[C](C)C (tert-butyl radical) + [CH2]C=NCN | 75.6 |
| C-C | [CH2]C(C)(C)C + [CH]=NCN | 90.1 |
| C-N | CC(C)(C)CC=[N] + [CH2]N | 70.2 |
| C-N | [CH2]N=CCC(C)(C)C + [NH2] (amino radical) | 76.7 |
| C-H | [CH2]C(C)(C)CC=NCN + [H] (hydrogen atom) | 102.0 |
| C-H | CC(C)(C)[CH]C=NCN + [H] (hydrogen atom) | 88.7 |
| C-H | CC(C)(C)C[C]=NCN + [H] (hydrogen atom) | 96.0 |
| C-H | CC(C)(C)CC=N[CH]N + [H] (hydrogen atom) | 79.7 |
| N-H | CC(C)(C)CC=NC[NH] + [H] (hydrogen atom) | 101.0 |